Geometry (computed, gas phase, Å, at the energy minimum)

23
C10H10N2Si
C 0.845 1.034 0.007
N 5.580 1.808 -0.535
H 2.431 2.173 0.900
C 1.462 -0.311 -1.893
C 2.776 0.108 -1.774
C -0.900 -0.346 -1.158
N -2.253 -0.925 2.205
H -4.663 -0.914 0.919
C -1.434 -0.765 1.244
C 0.483 0.126 -0.993
C 2.157 1.467 0.130
H 0.091 1.425 0.674
C 4.485 1.445 -0.633
H 1.188 -0.996 -2.684
H -4.456 0.069 3.094
Si -3.982 -1.026 2.232
H -2.770 -0.967 -0.463
H -1.241 -0.433 -2.184
C -1.764 -0.681 -0.182
H -4.326 -2.327 2.828
H -0.369 -0.719 1.484
C 3.128 0.998 -0.756
H 3.531 -0.243 -2.462
SMILES: N#Cc1ccc(/C=C\C=N/[SiH3])cc1

24
C10H9BN2O2
C -1.000 1.146 2.907
C 2.080 -0.621 -5.047
H 0.293 1.064 -4.025
H -0.734 0.940 -1.775
C 0.004 0.210 -2.077
O -1.792 2.202 5.119
H 1.498 -2.609 -0.941
C 1.840 -1.731 -2.872
N 2.552 -0.563 -6.103
H -2.541 -0.004 5.643
C 0.569 0.275 -3.342
C 0.356 -0.821 -1.202
H -1.428 3.000 4.737
H 2.549 -2.480 -3.191
C -0.906 0.060 2.120
H -1.294 -0.898 2.443
B -1.668 1.102 4.317
C 1.259 -1.802 -1.618
C 1.496 -0.690 -3.740
N -0.209 -0.946 0.078
C -0.291 0.104 0.804
O -2.152 -0.084 4.770
H 0.109 1.068 0.472
H -0.589 2.077 2.521
SMILES: N#Cc1ccc(/N=C/C=C/B(O)O)cc1

27
C13H12N2
C 1.249 -1.346 3.001
C -0.542 -0.261 -2.247
H -4.302 1.940 -1.035
H 4.539 -1.406 2.164
C 2.915 -1.296 0.768
H -2.585 2.921 -3.427
H 3.542 -1.292 -0.111
H -1.926 0.516 -3.594
C -3.709 1.753 -1.917
C 3.204 -1.467 4.471
N 3.662 -1.528 5.533
H 0.611 -1.387 3.871
H -0.373 -1.261 1.604
N 1.020 -1.160 -0.702
C 2.635 -1.386 3.158
C 0.700 -1.263 1.730
H -2.691 3.719 -1.793
H -0.140 -0.941 -2.986
C 1.529 -1.220 0.605
C -2.223 1.548 -1.719
H -1.864 1.655 -0.708
H -0.295 0.336 -0.152
C -2.754 2.808 -2.366
C 3.468 -1.362 2.035
H -4.190 1.148 -2.671
C 0.068 -0.335 -0.935
C -1.549 0.567 -2.577
SMILES: N#Cc1ccc(/N=C/C=C\C2CC2)cc1

27
C13H12N2
H -0.887 -1.529 4.755
C 0.053 1.294 -1.807
H -1.724 2.464 -2.055
H -2.669 0.984 -3.809
C -0.989 -0.352 -3.802
H 1.208 2.517 1.027
H -0.117 0.117 4.855
H 0.816 -1.494 -3.587
C 1.209 -1.455 4.034
C 0.259 -0.636 -3.242
C 0.749 1.795 0.354
C 0.625 0.275 2.245
C 0.277 -0.957 2.951
H 2.098 -0.872 4.221
C -0.109 -0.867 4.411
H -0.228 -1.710 2.363
H -0.139 -0.210 0.338
C -1.185 1.587 -2.385
H 1.134 1.037 2.830
N -1.960 -1.887 -5.650
C 0.366 0.525 0.951
N 0.592 2.177 -0.858
C -1.708 0.764 -3.368
H 1.742 -0.026 -1.816
C 0.775 0.183 -2.250
C -1.525 -1.200 -4.825
H 1.337 -2.523 4.118
SMILES: N#Cc1ccc(/N=C\C=C\C2CC2)cc1

22
C11H8N2O
C -0.333 1.555 0.160
H -0.635 4.995 0.245
C -1.326 -1.722 0.762
N 0.875 -5.816 -0.535
C 0.904 -1.034 0.133
N -0.769 0.603 0.901
H 1.651 -0.259 0.034
C -0.382 -0.710 0.577
C -1.009 -3.036 0.464
O 1.328 3.171 -1.663
H -1.741 -3.820 0.592
C 0.272 -3.354 0.005
C -0.263 4.039 -0.099
H 2.223 -2.608 -0.487
H 0.790 5.102 -1.684
C 0.685 4.103 -1.230
H 0.282 1.389 -0.721
C 1.230 -2.351 -0.150
H -1.387 3.003 1.342
C -0.696 2.920 0.513
C 0.607 -4.716 -0.292
H -2.305 -1.457 1.133
SMILES: N#Cc1ccc(/N=C/C=C\C=O)cc1